# Computed vibrations (gas phase, harmonic)

## NC(=O)C(F)(F)[C@@H]1CNN[C@H]1S(=O)(=O)N(B(O)O)[C@@H]1NCN[C@@H]1Cl, C8H16BClF2N6O5S

Vibrational wavenumbers, cm⁻¹: 37, 44, 52, 63, 73, 76, 102, 111, 123, 141, 150, 151, 171, 204, 219, 231, 256, 271, 280, 300, 312, 321, 351, 353, 370, 382, 386, 429, 436, 459, 507, 520, 537, 565, 580, 587, 634, 643, 657, 666, 690, 698, 720, 742, 769, 784, 794, 811, 846, 879, 887, 907, 938, 949, 979, 985, 990, 1019, 1024, 1043, 1076, 1082, 1104, 1118, 1121, 1132, 1136, 1139, 1152, 1162, 1176, 1192, 1230, 1241, 1246, 1255, 1273, 1288, 1298, 1299, 1314, 1328, 1358, 1375, 1381, 1403, 1408, 1439, 1449, 1455, 1457, 1468, 1502, 1512, 1537, 1551, 1643, 1770, 3021, 3062, 3071, 3082, 3095, 3105, 3137, 3184, 3358, 3507, 3524, 3552, 3572, 3576, 3714, 3760
Zero-point energy: 8.282 eV
Entropy at 298.15 K (vibrations below 60 cm^-1 counted as 60): 656.0 J/(mol K)
Rotational constants (GHz): 0.357, 0.173, 0.154

## NC(=O)C(F)(F)N1CCCS[C@@H]1Cl, C6H9ClF2N2OS

Vibrational wavenumbers, cm⁻¹: 34, 41, 68, 80, 131, 190, 213, 262, 270, 276, 318, 328, 347, 362, 394, 464, 507, 571, 600, 620, 643, 665, 700, 756, 776, 781, 823, 901, 966, 994, 1054, 1072, 1089, 1109, 1162, 1192, 1203, 1216, 1269, 1279, 1327, 1348, 1366, 1396, 1418, 1444, 1472, 1492, 1509, 1623, 1795, 3050, 3058, 3077, 3101, 3134, 3147, 3156, 3608, 3748
Zero-point energy: 4.401 eV
Entropy at 298.15 K (vibrations below 60 cm^-1 counted as 60): 478.9 J/(mol K)
Rotational constants (GHz): 0.867, 0.540, 0.454

## NC(=O)C(F)(F)c1ccc(NCc2cccc(N)c2)s1, C13H13F2N3OS

Vibrational wavenumbers, cm⁻¹: 22, 29, 40, 47, 70, 82, 101, 121, 159, 202, 229, 266, 293, 309, 322, 340, 351, 362, 379, 410, 417, 433, 466, 488, 526, 539, 545, 561, 597, 613, 637, 650, 661, 678, 686, 714, 722, 760, 781, 786, 796, 818, 884, 891, 892, 939, 963, 978, 984, 1013, 1051, 1064, 1097, 1102, 1108, 1143, 1149, 1181, 1186, 1200, 1250, 1289, 1301, 1325, 1350, 1353, 1363, 1366, 1410, 1478, 1492, 1500, 1534, 1539, 1606, 1622, 1639, 1655, 1684, 1782, 3066, 3118, 3168, 3173, 3174, 3195, 3215, 3235, 3537, 3539, 3608, 3653, 3749
Zero-point energy: 6.807 eV
Entropy at 298.15 K (vibrations below 60 cm^-1 counted as 60): 579.8 J/(mol K)
Rotational constants (GHz): 0.529, 0.228, 0.187

## NC(=O)C(F)(F)c1ccc(NOC=O)cc1, C9H8F2N2O3

Vibrational wavenumbers, cm⁻¹: 20, 22, 39, 48, 66, 136, 154, 222, 246, 275, 315, 326, 344, 369, 386, 405, 421, 477, 511, 518, 585, 609, 629, 640, 679, 728, 769, 785, 816, 839, 855, 903, 965, 983, 1006, 1022, 1036, 1046, 1101, 1121, 1145, 1161, 1174, 1202, 1266, 1304, 1340, 1349, 1384, 1406, 1444, 1508, 1555, 1621, 1639, 1666, 1787, 1795, 3104, 3184, 3209, 3218, 3229, 3452, 3611, 3752
Zero-point energy: 4.645 eV
Entropy at 298.15 K (vibrations below 60 cm^-1 counted as 60): 510.7 J/(mol K)
Rotational constants (GHz): 1.452, 0.224, 0.218

## NC(=O)C(F)(F)c1nnn[nH]1, C3H3F2N5O

Vibrational wavenumbers, cm⁻¹: 40, 68, 144, 176, 252, 287, 364, 370, 381, 408, 492, 598, 629, 662, 678, 745, 760, 799, 995, 1002, 1075, 1087, 1108, 1134, 1144, 1204, 1251, 1365, 1434, 1470, 1583, 1629, 1785, 3604, 3618, 3742
Zero-point energy: 2.361 eV
Entropy at 298.15 K (vibrations below 60 cm^-1 counted as 60): 400.5 J/(mol K)
Rotational constants (GHz): 2.136, 0.885, 0.749

## NC(=O)C(F)(F)c1noc2c(C=O)cnnc12, C8H4F2N4O3

Vibrational wavenumbers, cm⁻¹: 34, 40, 47, 85, 106, 150, 172, 209, 247, 252, 285, 308, 329, 347, 391, 416, 464, 467, 506, 565, 590, 606, 639, 650, 693, 707, 767, 781, 809, 863, 906, 953, 955, 1016, 1059, 1092, 1109, 1143, 1166, 1188, 1252, 1293, 1355, 1416, 1422, 1455, 1466, 1581, 1604, 1628, 1664, 1758, 1800, 2990, 3211, 3607, 3743
Zero-point energy: 3.494 eV
Entropy at 298.15 K (vibrations below 60 cm^-1 counted as 60): 502.3 J/(mol K)
Rotational constants (GHz): 1.075, 0.296, 0.261